## Computed tautomers (gas phase, 298.15 K, ±0.5 kcal/mol)

tautomer A       tautomer B       ΔH (A to B) (kcal/mol)  ΔG (A to B) (kcal/mol)  B at equilibrium (%)
COC(=O)C1CCCC1C  COC(O)=C1CCCC1C  27.1                    26.7                    <1